Bond dissociation enthalpies (calculated, gas phase, 298.15 K, some bonds left out, ±0.6 kcal/mol)

C=CCCC(C=C)c1ccc(OC)cc1:

{"bond": "C-H", "radicals_formed": "C=CCCC(C=C)c1[c]cc(OC)cc1 + [H]", "bond_dissociation_enthalpy_kcal_per_mol": 112.6}
{"bond": "C-H", "radicals_formed": "C=CCCC(C=C)c1c[c]c(OC)cc1 + [H]", "bond_dissociation_enthalpy_kcal_per_mol": 112.4}
{"bond": "C-H", "radicals_formed": "[CH]=CCCC(C=C)c1ccc(OC)cc1 + [H]", "bond_dissociation_enthalpy_kcal_per_mol": 111.2}
{"bond": "C-H", "radicals_formed": "[CH]=CC(CCC=C)c1ccc(OC)cc1 + [H]", "bond_dissociation_enthalpy_kcal_per_mol": 110.6}
{"bond": "C-H", "radicals_formed": "C=[C]CCC(C=C)c1ccc(OC)cc1 + [H]", "bond_dissociation_enthalpy_kcal_per_mol": 107.6}
{"bond": "C-H", "radicals_formed": "C=[C]C(CCC=C)c1ccc(OC)cc1 + [H]", "bond_dissociation_enthalpy_kcal_per_mol": 107.4}
{"bond": "C-O", "radicals_formed": "C=CCCC(C=C)c1cc[c]cc1 + C[O]", "bond_dissociation_enthalpy_kcal_per_mol": 101.8}
{"bond": "C-C", "radicals_formed": "[CH]=C + [CH2]CC(C=C)c1ccc(OC)cc1", "bond_dissociation_enthalpy_kcal_per_mol": 101.1}
{"bond": "C-H", "radicals_formed": "C=CC[CH]C(C=C)c1ccc(OC)cc1 + [H]", "bond_dissociation_enthalpy_kcal_per_mol": 99.6}
{"bond": "C-H", "radicals_formed": "[CH2]Oc1ccc(C(C=C)CCC=C)cc1 + [H]", "bond_dissociation_enthalpy_kcal_per_mol": 97.4}
{"bond": "C-C", "radicals_formed": "C=C[CH]CCC=C + COc1cc[c]cc1", "bond_dissociation_enthalpy_kcal_per_mol": 89.4}
{"bond": "C-C", "radicals_formed": "C=CCC[CH]c1ccc(OC)cc1 + [CH]=C", "bond_dissociation_enthalpy_kcal_per_mol": 88.1}
{"bond": "C-H", "radicals_formed": "C=C[CH]CC(C=C)c1ccc(OC)cc1 + [H]", "bond_dissociation_enthalpy_kcal_per_mol": 85.7}
{"bond": "C-H", "radicals_formed": "C=CCC[C](C=C)c1ccc(OC)cc1 + [H]", "bond_dissociation_enthalpy_kcal_per_mol": 80.9}
{"bond": "C-C", "radicals_formed": "[CH2]C=C + [CH2]C(C=C)c1ccc(OC)cc1", "bond_dissociation_enthalpy_kcal_per_mol": 76.1}
{"bond": "C-C", "radicals_formed": "[CH2]CC=C + C=C[CH]c1ccc(OC)cc1", "bond_dissociation_enthalpy_kcal_per_mol": 67.5}
{"bond": "C-O", "radicals_formed": "C=CCCC(C=C)c1ccc([O])cc1 + [CH3]", "bond_dissociation_enthalpy_kcal_per_mol": 63.9}

[SiH3]c1ccc(-c2ccccc2)[nH]1:

{"bond": "C-C", "radicals_formed": "[SiH3]c1cc[c][nH]1 + [c]1ccccc1", "bond_dissociation_enthalpy_kcal_per_mol": 126.1}
{"bond": "C-H", "radicals_formed": "[SiH3]c1c[c]c(-c2ccccc2)[nH]1 + [H]", "bond_dissociation_enthalpy_kcal_per_mol": 119.0}
{"bond": "C-H", "radicals_formed": "[SiH3]c1[c]cc(-c2ccccc2)[nH]1 + [H]", "bond_dissociation_enthalpy_kcal_per_mol": 118.6}
{"bond": "C-H", "radicals_formed": "[SiH3]c1ccc(-c2[c]cccc2)[nH]1 + [H]", "bond_dissociation_enthalpy_kcal_per_mol": 113.0}
{"bond": "C-H", "radicals_formed": "[SiH3]c1ccc(-c2cc[c]cc2)[nH]1 + [H]", "bond_dissociation_enthalpy_kcal_per_mol": 112.9}
{"bond": "C-H", "radicals_formed": "[SiH3]c1ccc(-c2c[c]ccc2)[nH]1 + [H]", "bond_dissociation_enthalpy_kcal_per_mol": 112.6}
{"bond": "C-Si", "radicals_formed": "[SiH3] + [c]1ccc(-c2ccccc2)[nH]1", "bond_dissociation_enthalpy_kcal_per_mol": 107.5}
{"bond": "N-H", "radicals_formed": "[SiH3]C1=CC=C(c2ccccc2)[N]1 + [H]", "bond_dissociation_enthalpy_kcal_per_mol": 90.4}
{"bond": "Si-H", "radicals_formed": "[SiH2]c1ccc(-c2ccccc2)[nH]1 + [H]", "bond_dissociation_enthalpy_kcal_per_mol": 89.2}

COc1coc(Cl)n1:

{"bond": "C-H", "radicals_formed": "COc1[c]oc(Cl)n1 + [H]", "bond_dissociation_enthalpy_kcal_per_mol": 122.8}
{"bond": "C-O", "radicals_formed": "C[O] + Clc1n[c]co1", "bond_dissociation_enthalpy_kcal_per_mol": 107.8}
{"bond": "C-Cl", "radicals_formed": "COc1co[c]n1 + [Cl]", "bond_dissociation_enthalpy_kcal_per_mol": 99.5}
{"bond": "C-H", "radicals_formed": "[CH2]Oc1coc(Cl)n1 + [H]", "bond_dissociation_enthalpy_kcal_per_mol": 98.5}
{"bond": "C-O", "radicals_formed": "[CH3] + [O]c1coc(Cl)n1", "bond_dissociation_enthalpy_kcal_per_mol": 59.7}

ClCC=COCc1ccc(Cl)cc1:

{"bond": "C-H", "radicals_formed": "ClCC=COCc1c[c]c(Cl)cc1 + [H]", "bond_dissociation_enthalpy_kcal_per_mol": 114.4}
{"bond": "C-H", "radicals_formed": "ClCC=COCc1[c]cc(Cl)cc1 + [H]", "bond_dissociation_enthalpy_kcal_per_mol": 113.0}
{"bond": "C-H", "radicals_formed": "ClC[C]=COCc1ccc(Cl)cc1 + [H]", "bond_dissociation_enthalpy_kcal_per_mol": 110.7}
{"bond": "C-H", "radicals_formed": "ClCC=[C]OCc1ccc(Cl)cc1 + [H]", "bond_dissociation_enthalpy_kcal_per_mol": 108.2}
{"bond": "C-C", "radicals_formed": "[CH2]OC=CCCl + Clc1cc[c]cc1", "bond_dissociation_enthalpy_kcal_per_mol": 101.5}
{"bond": "C-O", "radicals_formed": "[CH]=CCCl + [O]Cc1ccc(Cl)cc1", "bond_dissociation_enthalpy_kcal_per_mol": 101.2}
{"bond": "C-C", "radicals_formed": "[CH2]Cl + [CH]=COCc1ccc(Cl)cc1", "bond_dissociation_enthalpy_kcal_per_mol": 100.5}
{"bond": "C-Cl", "radicals_formed": "ClCC=COCc1cc[c]cc1 + [Cl]", "bond_dissociation_enthalpy_kcal_per_mol": 97.0}
{"bond": "C-H", "radicals_formed": "ClCC=CO[CH]c1ccc(Cl)cc1 + [H]", "bond_dissociation_enthalpy_kcal_per_mol": 85.2}
{"bond": "C-H", "radicals_formed": "Cl[CH]C=COCc1ccc(Cl)cc1 + [H]", "bond_dissociation_enthalpy_kcal_per_mol": 84.4}
{"bond": "C-Cl", "radicals_formed": "[Cl] + [CH2]C=COCc1ccc(Cl)cc1", "bond_dissociation_enthalpy_kcal_per_mol": 69.0}
{"bond": "C-O", "radicals_formed": "[O]C=CCCl + [CH2]c1ccc(Cl)cc1", "bond_dissociation_enthalpy_kcal_per_mol": 50.9}

COC(=O)c1cnc(C(N)=O)cn1:

{"bond": "C-H", "radicals_formed": "COC(=O)c1cnc(C(N)=O)[c]n1 + [H]", "bond_dissociation_enthalpy_kcal_per_mol": 110.0}
{"bond": "C-H", "radicals_formed": "COC(=O)c1[c]nc(C(N)=O)cn1 + [H]", "bond_dissociation_enthalpy_kcal_per_mol": 109.9}
{"bond": "C-N", "radicals_formed": "COC(=O)c1cnc([C]=O)cn1 + [NH2]", "bond_dissociation_enthalpy_kcal_per_mol": 105.4}
{"bond": "C-O", "radicals_formed": "C[O] + NC(=O)c1cnc([C]=O)cn1", "bond_dissociation_enthalpy_kcal_per_mol": 101.4}
{"bond": "C-C", "radicals_formed": "CO[C]=O + NC(=O)c1cn[c]cn1", "bond_dissociation_enthalpy_kcal_per_mol": 99.9}
{"bond": "C-H", "radicals_formed": "[CH2]OC(=O)c1cnc(C(N)=O)cn1 + [H]", "bond_dissociation_enthalpy_kcal_per_mol": 99.4}
{"bond": "C-C", "radicals_formed": "COC(=O)c1cn[c]cn1 + N[C]=O", "bond_dissociation_enthalpy_kcal_per_mol": 99.0}
{"bond": "C-O", "radicals_formed": "[CH3] + NC(=O)c1cnc(C([O])=O)cn1", "bond_dissociation_enthalpy_kcal_per_mol": 89.2}

CN(C)CCCOP(=O)(O)O:

{"bond": "O-P", "radicals_formed": "CN(C)CCCO[P](=O)O + [OH]", "bond_dissociation_enthalpy_kcal_per_mol": 124.4}
{"bond": "O-P", "radicals_formed": "CN(C)CCC[O] + O=[P](O)O", "bond_dissociation_enthalpy_kcal_per_mol": 120.6}
{"bond": "O-H", "radicals_formed": "CN(C)CCCOP([O])(=O)O + [H]", "bond_dissociation_enthalpy_kcal_per_mol": 107.1}
{"bond": "C-O", "radicals_formed": "[CH2]CCN(C)C + [O]P(=O)(O)O", "bond_dissociation_enthalpy_kcal_per_mol": 101.9}
{"bond": "C-H", "radicals_formed": "CN(C)C[CH]COP(=O)(O)O + [H]", "bond_dissociation_enthalpy_kcal_per_mol": 100.0}
{"bond": "C-C", "radicals_formed": "[CH2]CN(C)C + [CH2]OP(=O)(O)O", "bond_dissociation_enthalpy_kcal_per_mol": 98.7}
{"bond": "C-H", "radicals_formed": "[CH2]N(C)CCCOP(=O)(O)O + [H]", "bond_dissociation_enthalpy_kcal_per_mol": 97.2}
{"bond": "C-H", "radicals_formed": "CN(C)CC[CH]OP(=O)(O)O + [H]", "bond_dissociation_enthalpy_kcal_per_mol": 97.1}
{"bond": "C-H", "radicals_formed": "CN(C)[CH]CCOP(=O)(O)O + [H]", "bond_dissociation_enthalpy_kcal_per_mol": 94.8}
{"bond": "C-C", "radicals_formed": "[CH2]N(C)C + [CH2]COP(=O)(O)O", "bond_dissociation_enthalpy_kcal_per_mol": 90.4}
{"bond": "C-N", "radicals_formed": "C[N]C + [CH2]CCOP(=O)(O)O", "bond_dissociation_enthalpy_kcal_per_mol": 87.6}
{"bond": "C-N", "radicals_formed": "[CH3] + C[N]CCCOP(=O)(O)O", "bond_dissociation_enthalpy_kcal_per_mol": 81.2}

SC#Cc1c(Cl)ncn1CCn1cnnn1:

{"bond": "C-C", "radicals_formed": "[C]#CS + Clc1[c]n(CCn2cnnn2)cn1", "bond_dissociation_enthalpy_kcal_per_mol": 145.2}
{"bond": "C-H", "radicals_formed": "SC#Cc1c(Cl)ncn1CCn1[c]nnn1 + [H]", "bond_dissociation_enthalpy_kcal_per_mol": 121.9}
{"bond": "C-H", "radicals_formed": "SC#Cc1c(Cl)n[c]n1CCn1cnnn1 + [H]", "bond_dissociation_enthalpy_kcal_per_mol": 116.6}
{"bond": "C-N", "radicals_formed": "[CH2]Cn1cnc(Cl)c1C#CS + C1=NN=N[N]1", "bond_dissociation_enthalpy_kcal_per_mol": 102.3}
{"bond": "C-Cl", "radicals_formed": "SC#Cc1[c]ncn1CCn1cnnn1 + [Cl]", "bond_dissociation_enthalpy_kcal_per_mol": 100.4}
{"bond": "C-S", "radicals_formed": "[SH] + [C]#Cc1c(Cl)ncn1CCn1cnnn1", "bond_dissociation_enthalpy_kcal_per_mol": 99.8}
{"bond": "C-H", "radicals_formed": "SC#Cc1c(Cl)ncn1[CH]Cn1cnnn1 + [H]", "bond_dissociation_enthalpy_kcal_per_mol": 99.6}
{"bond": "C-H", "radicals_formed": "SC#Cc1c(Cl)ncn1C[CH]n1cnnn1 + [H]", "bond_dissociation_enthalpy_kcal_per_mol": 98.6}
{"bond": "C-C", "radicals_formed": "[CH2]n1cnc(Cl)c1C#CS + [CH2]n1cnnn1", "bond_dissociation_enthalpy_kcal_per_mol": 83.1}
{"bond": "C-N", "radicals_formed": "SC#CC1=C(Cl)N=C[N]1 + [CH2]Cn1cnnn1", "bond_dissociation_enthalpy_kcal_per_mol": 80.1}
{"bond": "S-H", "radicals_formed": "[S]C#Cc1c(Cl)ncn1CCn1cnnn1 + [H]", "bond_dissociation_enthalpy_kcal_per_mol": 71.1}

Cc1cccc(NCBr)c1:

{"bond": "C-H", "radicals_formed": "Cc1[c]ccc(NCBr)c1 + [H]", "bond_dissociation_enthalpy_kcal_per_mol": 113.6}
{"bond": "C-H", "radicals_formed": "Cc1cc[c]c(NCBr)c1 + [H]", "bond_dissociation_enthalpy_kcal_per_mol": 113.3}
{"bond": "C-H", "radicals_formed": "Cc1[c]c(NCBr)ccc1 + [H]", "bond_dissociation_enthalpy_kcal_per_mol": 112.7}
{"bond": "C-H", "radicals_formed": "Cc1c[c]cc(NCBr)c1 + [H]", "bond_dissociation_enthalpy_kcal_per_mol": 112.6}
{"bond": "C-N", "radicals_formed": "Cc1c[c]ccc1 + [NH]CBr", "bond_dissociation_enthalpy_kcal_per_mol": 103.6}
{"bond": "C-C", "radicals_formed": "[CH3] + BrCNc1c[c]ccc1", "bond_dissociation_enthalpy_kcal_per_mol": 103.4}
{"bond": "C-H", "radicals_formed": "Cc1cccc(N[CH]Br)c1 + [H]", "bond_dissociation_enthalpy_kcal_per_mol": 96.1}
{"bond": "N-H", "radicals_formed": "Cc1cccc([N]CBr)c1 + [H]", "bond_dissociation_enthalpy_kcal_per_mol": 91.6}
{"bond": "C-H", "radicals_formed": "[CH2]c1cccc(NCBr)c1 + [H]", "bond_dissociation_enthalpy_kcal_per_mol": 89.7}
{"bond": "C-N", "radicals_formed": "Cc1cccc([NH])c1 + [CH2]Br", "bond_dissociation_enthalpy_kcal_per_mol": 76.3}
{"bond": "C-Br", "radicals_formed": "[CH2]Nc1cccc(C)c1 + [Br]", "bond_dissociation_enthalpy_kcal_per_mol": 65.5}